Calculated bond strengths (gas phase, 298.15 K, from a machine-learned potential, ±0.5 kcal/mol):

NCOC(=O)C(O)C(F)(F)F

{"bond": "C-F", "radicals_formed": "NCOC(=O)C(O)[C](F)F + [F]", "bond_dissociation_enthalpy_kcal_per_mol": 126.4}
{"bond": "O-H", "radicals_formed": "NCOC(=O)C([O])C(F)(F)F + [H]", "bond_dissociation_enthalpy_kcal_per_mol": 112.5}
{"bond": "N-H", "radicals_formed": "[NH]COC(=O)C(O)C(F)(F)F + [H]", "bond_dissociation_enthalpy_kcal_per_mol": 104.4}
{"bond": "C-O", "radicals_formed": "NC[O] + O=[C]C(O)C(F)(F)F", "bond_dissociation_enthalpy_kcal_per_mol": 102.4}
{"bond": "C-H", "radicals_formed": "N[CH]OC(=O)C(O)C(F)(F)F + [H]", "bond_dissociation_enthalpy_kcal_per_mol": 97.6}
{"bond": "C-O", "radicals_formed": "NCOC(=O)[CH]C(F)(F)F + [OH]", "bond_dissociation_enthalpy_kcal_per_mol": 92.5}
{"bond": "C-O", "radicals_formed": "[CH2]N + [O]C(=O)C(O)C(F)(F)F", "bond_dissociation_enthalpy_kcal_per_mol": 92.4}
{"bond": "C-N", "radicals_formed": "[NH2] + [CH2]OC(=O)C(O)C(F)(F)F", "bond_dissociation_enthalpy_kcal_per_mol": 92.4}
{"bond": "C-H", "radicals_formed": "NCOC(=O)[C](O)C(F)(F)F + [H]", "bond_dissociation_enthalpy_kcal_per_mol": 88.2}
{"bond": "C-C", "radicals_formed": "NCO[C]=O + O[CH]C(F)(F)F", "bond_dissociation_enthalpy_kcal_per_mol": 86.7}
{"bond": "C-C", "radicals_formed": "NCOC(=O)[CH]O + F[C](F)F", "bond_dissociation_enthalpy_kcal_per_mol": 81.1}

NCOC(=O)C(O)CN

{"bond": "O-H", "radicals_formed": "NCOC(=O)C([O])CN + [H]", "bond_dissociation_enthalpy_kcal_per_mol": 109.2}
{"bond": "N-H", "radicals_formed": "[NH]COC(=O)C(O)CN + [H]", "bond_dissociation_enthalpy_kcal_per_mol": 105.5}
{"bond": "C-O", "radicals_formed": "NC[O] + NCC(O)[C]=O", "bond_dissociation_enthalpy_kcal_per_mol": 101.8}
{"bond": "N-H", "radicals_formed": "[NH]CC(O)C(=O)OCN + [H]", "bond_dissociation_enthalpy_kcal_per_mol": 101.1}
{"bond": "C-H", "radicals_formed": "N[CH]OC(=O)C(O)CN + [H]", "bond_dissociation_enthalpy_kcal_per_mol": 98.8}
{"bond": "C-H", "radicals_formed": "N[CH]C(O)C(=O)OCN + [H]", "bond_dissociation_enthalpy_kcal_per_mol": 93.5}
{"bond": "C-N", "radicals_formed": "[NH2] + [CH2]OC(=O)C(O)CN", "bond_dissociation_enthalpy_kcal_per_mol": 92.2}
{"bond": "C-O", "radicals_formed": "NC[CH]C(=O)OCN + [OH]", "bond_dissociation_enthalpy_kcal_per_mol": 91.4}
{"bond": "C-O", "radicals_formed": "[CH2]N + NCC(O)C([O])=O", "bond_dissociation_enthalpy_kcal_per_mol": 88.9}
{"bond": "C-C", "radicals_formed": "NCO[C]=O + NC[CH]O", "bond_dissociation_enthalpy_kcal_per_mol": 88.3}
{"bond": "C-N", "radicals_formed": "[CH2]C(O)C(=O)OCN + [NH2]", "bond_dissociation_enthalpy_kcal_per_mol": 88.0}
{"bond": "C-H", "radicals_formed": "NCOC(=O)[C](O)CN + [H]", "bond_dissociation_enthalpy_kcal_per_mol": 84.1}
{"bond": "C-C", "radicals_formed": "NCOC(=O)[CH]O + [CH2]N", "bond_dissociation_enthalpy_kcal_per_mol": 71.3}

NCOC(=O)C(O)CO

{"bond": "O-H", "radicals_formed": "NCOC(=O)C([O])CO + [H]", "bond_dissociation_enthalpy_kcal_per_mol": 112.0}
{"bond": "O-H", "radicals_formed": "NCOC(=O)C(O)C[O] + [H]", "bond_dissociation_enthalpy_kcal_per_mol": 108.0}
{"bond": "N-H", "radicals_formed": "[NH]COC(=O)C(O)CO + [H]", "bond_dissociation_enthalpy_kcal_per_mol": 104.0}
{"bond": "C-O", "radicals_formed": "NC[O] + O=[C]C(O)CO", "bond_dissociation_enthalpy_kcal_per_mol": 102.1}
{"bond": "C-H", "radicals_formed": "N[CH]OC(=O)C(O)CO + [H]", "bond_dissociation_enthalpy_kcal_per_mol": 98.3}
{"bond": "C-O", "radicals_formed": "[CH2]C(O)C(=O)OCN + [OH]", "bond_dissociation_enthalpy_kcal_per_mol": 96.0}
{"bond": "C-H", "radicals_formed": "NCOC(=O)C(O)[CH]O + [H]", "bond_dissociation_enthalpy_kcal_per_mol": 95.9}
{"bond": "C-O", "radicals_formed": "NCOC(=O)[CH]CO + [OH]", "bond_dissociation_enthalpy_kcal_per_mol": 92.3}
{"bond": "C-N", "radicals_formed": "[NH2] + [CH2]OC(=O)C(O)CO", "bond_dissociation_enthalpy_kcal_per_mol": 91.8}
{"bond": "C-O", "radicals_formed": "[CH2]N + [O]C(=O)C(O)CO", "bond_dissociation_enthalpy_kcal_per_mol": 91.2}
{"bond": "C-C", "radicals_formed": "NCO[C]=O + O[CH]CO", "bond_dissociation_enthalpy_kcal_per_mol": 89.3}
{"bond": "C-H", "radicals_formed": "NCOC(=O)[C](O)CO + [H]", "bond_dissociation_enthalpy_kcal_per_mol": 86.4}
{"bond": "C-C", "radicals_formed": "NCOC(=O)[CH]O + [CH2]O", "bond_dissociation_enthalpy_kcal_per_mol": 75.1}